Isomers of C6H12OSSi (calculated, gas phase, 298.15 K, from a machine-learned potential, ±0.8 kJ/mol):

| isomer | enthalpy above the lowest of these (kJ/mol) |
| --- | --- |
| C[S@@](=O)C1=CCC[C@@H]1[SiH3] | 2.2 |
| C[S@@](=O)C1=CCC[C@H]1[SiH3] | 0.0 |